Computed geometry and vibrations of C#CO[C@]1(F)C[C@@]1(O)CNCC, C8H12FNO2 (gas phase, Å, at the energy minimum):

24
C#CO[C@]1(F)C[C@@]1(O)CNCC
C -1.3419 -3.1699 0.3845
C -0.4152 -2.8193 1.0631
O 0.5984 -2.4668 1.8206
C 1.2499 -1.3307 1.3639
F 2.0277 -1.6106 0.2857
C 1.7508 -0.3592 2.3614
C 0.5936 0.0091 1.4487
O -0.6427 0.0756 2.0728
C 0.7600 0.9709 0.3080
N -0.3123 0.7047 -0.6414
C -0.3970 1.6930 -1.7095
C -1.4917 1.3200 -2.6883
H -2.1680 -3.4900 -0.1972
H 2.7118 0.0941 2.1700
H 1.4896 -0.5500 3.3913
H -1.2837 0.1410 1.3521
H 0.6353 1.9864 0.6885
H 1.7629 0.8882 -0.1259
H -0.1653 -0.2135 -1.0482
H 0.5586 1.8021 -2.2400
H -0.6171 2.6579 -1.2495
H -1.5713 2.0614 -3.4813
H -2.4502 1.2500 -2.1774
H -1.2826 0.3555 -3.1522

Frequencies (harmonic, cm-1): 42, 54, 74, 90, 121, 151, 193, 214, 258, 263, 330, 360, 393, 421, 442, 467, 487, 521, 544, 576, 615, 630, 744, 811, 824, 861, 894, 918, 934, 1003, 1034, 1061, 1064, 1089, 1144, 1151, 1168, 1215, 1228, 1267, 1315, 1328, 1340, 1365, 1403, 1423, 1437, 1491, 1503, 1506, 1514, 1529, 1530, 2231, 2968, 3004, 3041, 3061, 3075, 3116, 3132, 3152, 3257, 3478, 3487, 3732
Zero-point energy: 509 kJ/mol
Entropy at 298.15 K (vibrations below 60 cm^-1 counted as 60): 474.0 J/(mol K)
Rotational constants (GHz): 1.280, 0.632, 0.538